## Computed bond lengths and angles (gas phase, atoms numbered as in the SMILES, hydrogens last)

### ClC[C@@H]1CC[C@H](c2ccc(Cl)cc2)C1

bond: length (Å)
Cl1-C2: 1.795
C2-C3: 1.516
C3-C4: 1.550
C4-C5: 1.529
C5-C6: 1.533
C6-C7: 1.503
C7:C8: 1.393
C8:C9: 1.391
C9:C10: 1.386
C10-Cl11: 1.733
C10:C12: 1.389
C12:C13: 1.388
C6-C14: 1.533
C14-C3: 1.538
C13:C7: 1.397
C2-H15: 1.087
C2-H16: 1.087
C3-H17: 1.093
C4-H18: 1.089
C4-H19: 1.090
C5-H20: 1.089
C5-H21: 1.092
C6-H22: 1.095
C8-H23: 1.082
C9-H24: 1.080
C12-H25: 1.080
C13-H26: 1.083
C14-H27: 1.089
C14-H28: 1.092

angle: value (degrees)
Cl1-C2-C3: 112.3
C2-C3-C4: 114.0
C2-C3-C14: 113.4
C4-C3-C14: 105.7
C3-C4-C5: 105.4
C4-C5-C6: 103.4
C5-C6-C7: 115.4
C5-C6-C14: 101.9
C7-C6-C14: 114.6
C6-C7-C8: 120.7
C6-C7-C13: 121.1
C8-C7-C13: 118.2
C7-C8-C9: 121.5
C8-C9-C10: 119.0

### C(=N/c1ccnc2ccncc12)/c1cccnc1

bond: length (Å)
C1=N2: 1.274
N2-C3: 1.395
C3:C4: 1.375
C4:C5: 1.410
C5:N6: 1.316
N6:C7: 1.363
C7:C8: 1.412
C8:C9: 1.370
C9:N10: 1.361
N10:C11: 1.313
C11:C12: 1.417
C1-C13: 1.474
C13:C14: 1.397
C14:C15: 1.385
C15:C16: 1.392
C16:N17: 1.335
N17:C18: 1.332
C12:C3: 1.421
C18:C13: 1.397
C12:C7: 1.412
C1-H19: 1.088
C4-H20: 1.080
C5-H21: 1.084
C8-H22: 1.080
C9-H23: 1.081
C11-H24: 1.083
C14-H25: 1.079
C15-H26: 1.080
C16-H27: 1.082
C18-H28: 1.084

angle: value (degrees)
N2-C1-C13: 130.2
C1-N2-C3: 123.3
N2-C3-C4: 121.8
N2-C3-C12: 120.0
C4-C3-C12: 117.9
C3-C4-C5: 119.0
C4-C5-N6: 125.2
C5-N6-C7: 116.2
N6-C7-C8: 119.4
N6-C7-C12: 123.5
C8-C7-C12: 117.1
C7-C8-C9: 119.2
C8-C9-N10: 124.2
C9-N10-C11: 117.2

### C(=N\c1ccnc2ccncc12)/c1cccnc1

bond: length (Å)
C1=N2: 1.276
N2-C3: 1.399
C3:C4: 1.375
C4:C5: 1.412
C5:N6: 1.314
N6:C7: 1.364
C7:C8: 1.412
C8:C9: 1.370
C9:N10: 1.361
N10:C11: 1.313
C11:C12: 1.417
C1-C13: 1.462
C13:C14: 1.396
C14:C15: 1.382
C15:C16: 1.395
C16:N17: 1.334
N17:C18: 1.334
C12:C3: 1.421
C18:C13: 1.393
C12:C7: 1.411
C1-H19: 1.095
C4-H20: 1.081
C5-H21: 1.083
C8-H22: 1.080
C9-H23: 1.081
C11-H24: 1.083
C14-H25: 1.081
C15-H26: 1.080
C16-H27: 1.082
C18-H28: 1.084

angle: value (degrees)
N2-C1-C13: 121.9
C1-N2-C3: 118.1
N2-C3-C4: 122.9
N2-C3-C12: 119.1
C4-C3-C12: 117.9
C3-C4-C5: 119.0
C4-C5-N6: 125.0
C5-N6-C7: 116.5
N6-C7-C8: 119.3
N6-C7-C12: 123.4
C8-C7-C12: 117.3
C7-C8-C9: 119.1
C8-C9-N10: 124.2
C9-N10-C11: 117.3

### C#C/C(=N/c1ccnnc1OC[C@@H]1CCSC1)c1nonc1NC

bond: length (Å)
C1#C2: 1.206
C2-C3: 1.439
C3=N4: 1.280
N4-C5: 1.398
C5:C6: 1.370
C6:C7: 1.400
C7:N8: 1.320
N8:N9: 1.343
N9:C10: 1.312
C10-O11: 1.344
O11-C12: 1.435
C12-C13: 1.510
C13-C14: 1.525
C14-C15: 1.523
C15-S16: 1.827
S16-C17: 1.822
C3-C18: 1.475
C18:N19: 1.307
N19:O20: 1.346
O20:N21: 1.387
N21:C22: 1.311
C22-N23: 1.354
N23-C24: 1.452
C10:C5: 1.416
C17-C13: 1.524
C22:C18: 1.439
C1-H25: 1.063
C6-H26: 1.080
C7-H27: 1.081
C12-H28: 1.089
C12-H29: 1.092
C13-H30: 1.094
C14-H31: 1.090
C14-H32: 1.092
C15-H33: 1.087
C15-H34: 1.088
C17-H35: 1.091
C17-H36: 1.087
N23-H37: 1.003
C24-H38: 1.085
C24-H39: 1.087
C24-H40: 1.092

angle: value (degrees)
C1-C2-C3: 178.5
C2-C3-N4: 117.0
C2-C3-C18: 116.0
N4-C3-C18: 127.0
C3-N4-C5: 122.4
N4-C5-C6: 121.9
N4-C5-C10: 122.2
C6-C5-C10: 115.6
C5-C6-C7: 117.7
C6-C7-N8: 124.0
C7-N8-N9: 118.5
N8-N9-C10: 120.2
N9-C10-O11: 119.5
N9-C10-C5: 123.9

### C#C/C(=N\c1ccnnc1OC[C@@H]1CCSC1)c1nonc1NC

bond: length (Å)
C1#C2: 1.206
C2-C3: 1.436
C3=N4: 1.286
N4-C5: 1.402
C5:C6: 1.368
C6:C7: 1.403
C7:N8: 1.320
N8:N9: 1.345
N9:C10: 1.313
C10-O11: 1.340
O11-C12: 1.432
C12-C13: 1.517
C13-C14: 1.531
C14-C15: 1.523
C15-S16: 1.816
S16-C17: 1.827
C3-C18: 1.456
C18:N19: 1.306
N19:O20: 1.347
O20:N21: 1.393
N21:C22: 1.311
C22-N23: 1.354
N23-C24: 1.451
C10:C5: 1.416
C17-C13: 1.538
C22:C18: 1.434
C1-H25: 1.063
C6-H26: 1.080
C7-H27: 1.081
C12-H28: 1.091
C12-H29: 1.090
C13-H30: 1.092
C14-H31: 1.091
C14-H32: 1.091
C15-H33: 1.088
C15-H34: 1.087
C17-H35: 1.089
C17-H36: 1.088
N23-H37: 1.008
C24-H38: 1.092
C24-H39: 1.087
C24-H40: 1.086

angle: value (degrees)
C1-C2-C3: 178.0
C2-C3-N4: 123.6
C2-C3-C18: 118.3
N4-C3-C18: 118.1
C3-N4-C5: 118.7
N4-C5-C6: 124.2
N4-C5-C10: 119.7
C6-C5-C10: 116.0
C5-C6-C7: 117.3
C6-C7-N8: 124.1
C7-N8-N9: 118.7
N8-N9-C10: 119.8
N9-C10-O11: 120.2
N9-C10-C5: 124.1